Conformers (calculated, gas phase, atoms numbered as in the SMILES, hydrogens last, machine-learned potential, ±0.4 kJ/mol):

CC(=O)O/C=C(/O)CS:

| conformer | shape | relative energy (kJ/mol) |
| --- | --- | --- |
| 1 | C1-C2-O4-C5 180°; C2-O4-C5-C6 -177°; C5-C6-O7-H14 -149°; C5-C6-C8-S9 130°; C6-C8-S9-H17 -62° | 0.00 |
| 2 | C1-C2-O4-C5 176°; C2-O4-C5-C6 74°; C5-C6-O7-H14 144°; C5-C6-C8-S9 -120°; C6-C8-S9-H17 62° | 3.37 |
| 3 | C1-C2-O4-C5 180°; C2-O4-C5-C6 174°; C5-C6-O7-H14 4°; C5-C6-C8-S9 -110°; C6-C8-S9-H17 -59° | 5.26 |
| 4 | C1-C2-O4-C5 -179°; C2-O4-C5-C6 180°; C5-C6-O7-H14 -6°; C5-C6-C8-S9 102°; C6-C8-S9-H17 -68° | 7.64 |

C=C/C=C(/SC)C(=O)SC:

| conformer | shape | relative energy (kJ/mol) |
| --- | --- | --- |
| 1 | C1-C2-C3-C4 180°; C3-C4-S5-C6 -120°; C3-C4-C7-O8 30°; C4-C7-S9-C10 178° | 0.00 |
| 2 | C1-C2-C3-C4 39°; C3-C4-S5-C6 -136°; C3-C4-C7-O8 60°; C4-C7-S9-C10 177° | 21.13 |
| 3 | C1-C2-C3-C4 -39°; C3-C4-S5-C6 -137°; C3-C4-C7-O8 98°; C4-C7-S9-C10 -180° | 21.70 |